Conformers of N[C@H]1C[C@H]2C[C@@H](C=O)OC[C@H]([N+](=O)[O-])C[C@H]21, calculated (gas phase, atoms numbered as in the SMILES, hydrogens last, ±0.1 kcal/mol)

conformer,shape,relative energy (kcal/mol)
1,H17-N1-C2-C3 -178°; C5-C6-C7-O8 -19°; C10-C11-N12-O13 -152°,0.00
2,H17-N1-C2-C3 57°; C5-C6-C7-O8 -21°; C10-C11-N12-O13 -149°,0.21
3,H17-N1-C2-C3 86°; C5-C6-C7-O8 -40°; C10-C11-N12-O13 156°,0.24
4,H17-N1-C2-C3 -177°; C5-C6-C7-O8 -39°; C10-C11-N12-O13 63°,0.44
5,H17-N1-C2-C3 -58°; C5-C6-C7-O8 120°; C10-C11-N12-O13 162°,2.34